**Calculated conformers (gas phase, atoms numbered as in the SMILES, hydrogens last, from a machine-learned potential, ±0.1 kcal/mol)**

C=C[C@H](N/C=C\[S@](C)=O)C(C)(C)C:

conformer	shape	ΔE (kcal/mol)
1	C1-C2-C3-N4 -120°; C2-C3-N4-C5 65°; C3-N4-C5-C6 163°; C5-C6-S7-C8 85°; C2-C3-C10-C11 64°; hydrogen bond N4-H···O9 1.91 Å	0.00
2	C1-C2-C3-N4 -127°; C2-C3-N4-C5 133°; C3-N4-C5-C6 162°; C5-C6-S7-C8 86°; C2-C3-C10-C11 -63°; hydrogen bond N4-H···O9 1.91 Å	0.11

C=C[C@H](N/C=C\[S@@](C)=O)C(C)(C)C:

conformer	shape	ΔE (kcal/mol)
1	C1-C2-C3-N4 9°; C2-C3-N4-C5 80°; C3-N4-C5-C6 -160°; C5-C6-S7-C8 -86°; C2-C3-C10-C11 -52°; hydrogen bond N4-H···O9 1.92 Å	0.00
2	C1-C2-C3-N4 9°; C2-C3-N4-C5 80°; C3-N4-C5-C6 -162°; C5-C6-S7-C8 -84°; C2-C3-C10-C11 67°; hydrogen bond N4-H···O9 1.92 Å	0.00
3	C1-C2-C3-N4 -120°; C2-C3-N4-C5 68°; C3-N4-C5-C6 -162°; C5-C6-S7-C8 -87°; C2-C3-C10-C11 -177°; hydrogen bond N4-H···O9 1.90 Å	0.93
4	C1-C2-C3-N4 -18°; C2-C3-N4-C5 -59°; C3-N4-C5-C6 -161°; C5-C6-S7-C8 -87°; C2-C3-C10-C11 60°; hydrogen bond N4-H···O9 1.92 Å	2.70
5	C1-C2-C3-N4 -128°; C2-C3-N4-C5 137°; C3-N4-C5-C6 162°; C5-C6-S7-C8 -134°; C2-C3-C10-C11 -61°; hydrogen bond N4-H···O9 1.97 Å	2.86

C=C[C@H](N/C=C/[S@](C)=O)C(F)(F)F:

conformer	shape	ΔE (kcal/mol)
1	C1-C2-C3-N4 -1°; C2-C3-N4-C5 79°; C3-N4-C5-C6 7°; C5-C6-S7-C8 118°; C2-C3-C10-F11 -49°	0.00
2	C1-C2-C3-N4 -123°; C2-C3-N4-C5 72°; C3-N4-C5-C6 13°; C5-C6-S7-C8 118°; C2-C3-C10-F11 66°	0.44
3	C1-C2-C3-N4 -137°; C2-C3-N4-C5 76°; C3-N4-C5-C6 -12°; C5-C6-S7-C8 114°; C2-C3-C10-F11 57°	0.58
4	C1-C2-C3-N4 -122°; C2-C3-N4-C5 141°; C3-N4-C5-C6 18°; C5-C6-S7-C8 119°; C2-C3-C10-F11 57°	0.62
5	C1-C2-C3-N4 -17°; C2-C3-N4-C5 -65°; C3-N4-C5-C6 15°; C5-C6-S7-C8 115°; C2-C3-C10-F11 -63°	1.95